Heart of single atoms of Na, Na20, computed

Start (Å):
Na -0.04 2.85 -0.07
Na 1.21 5.40 -0.11
Na 3.54 6.65 -0.05
Na 6.25 6.40 0.01
Na 8.27 4.72 -0.05
Na 8.86 2.03 -0.01
Na 8.28 -0.54 0.01
Na 6.39 -2.56 0.02
Na 4.37 -4.32 -0.00
Na 2.40 -6.23 0.02
Na 0.60 -8.46 -0.05
Na -2.49 -6.38 -0.07
Na -4.37 -4.57 -0.04
Na -6.46 -2.64 -0.02
Na -8.10 -0.52 0.02
Na -8.93 2.08 0.02
Na -8.32 4.65 -0.07
Na -6.27 6.42 -0.14
Na -3.55 6.61 -0.01
Na -1.21 5.21 0.00

Relaxed: Na20
Energy released: 10.3 eV, ±2%

Heated to 2200 K, 1.5 ps at each temperature: 2 Na5, 3 Na2 and 4 Na

* * *

Ladder of single atoms of Al and O, Al6O11

Start (Å):
O -0.05 -0.05 -0.02
Al -0.05 1.62 0.05
O 0.05 3.13 0.02
Al 0.11 4.70 0.10
O -0.06 6.28 0.00
O -0.02 7.82 -0.05
O -0.08 9.36 -0.01
O 3.33 0.04 0.02
Al 3.20 1.52 -0.01
Al 3.33 3.03 0.01
Al 3.30 4.71 0.19
O 3.29 6.29 0.00
O 3.18 7.91 -0.03
O 3.22 9.43 0.02
Al 1.67 1.78 0.00
O 1.56 4.85 -0.07
O 1.66 8.10 -0.02

Relaxed: Al6O9 and O2
Energy released: 62.1 eV, ±2%

Relaxed positions (Å):
O 1.18 1.38 0.85
Al -0.20 2.36 0.95
O -0.03 3.96 0.46
Al 0.43 5.26 -0.52
O -0.59 5.68 -1.86
O -2.16 8.32 -0.79
O -1.65 9.21 -0.14
O 3.95 0.38 0.37
Al 5.03 -0.93 0.33
Al 3.26 4.07 0.09
Al 3.17 6.56 -0.14
O 3.81 7.90 -1.04
O 1.74 7.37 0.77
O 4.16 5.39 0.67
Al 2.81 1.59 0.47
O 2.17 5.19 -0.82
O 0.55 6.82 0.59

* * *

Snake of single atoms of C, C12

Start (Å):
C -0.07 -0.14 0.02
C 0.78 1.18 -0.05
C 1.91 1.90 0.05
C 3.03 1.07 -0.07
C 3.83 -0.22 -0.01
C 4.56 -1.38 -0.01
C 5.70 -1.78 -0.11
C 6.64 -0.90 0.05
C 7.56 0.43 0.05
C 8.36 1.58 -0.01
C 9.61 1.80 -0.03
C 10.42 0.65 -0.05

Relaxed: C12
Energy released: 1153 kJ/mol, ±2%